## Computed reaction thermochemistry (gas phase, 298.15 K, ±2 kJ/mol)

reaction: heat of reaction (kJ/mol)
C#CCCOO + [H][H] → C#CCCO + O: -320.0
C#CCCOO + CSC → C#CCCO + CS(C)=O: -192.4
C#CCCOO + ClCl → C#CC(Cl)COO + Cl: -106.5
C#CCCOO + ClCl → C#CCC(Cl)OO + Cl: -134.7
C#CCCOO + [H][H] → C=CCCOO: -168.2
C#CCCOO + C → C#CC + CCOO: 7.1
C#CCCOO + C → C#CCC + COO: 22.0
C#CCCOO → C#CCC=O + O: -238.4
C=C(C)COO + Cl → CC(C)(Cl)COO: -72.5
C=C(C)COO + ClCl → C=C(CCl)COO + Cl: -115.2
C=C(C)COO + C → C=C(C)C + COO: 18.3
C=C(C)COO + O → CC(CO)COO: -38.4
C=C(C)COO + ClCl → C=C(C)C(Cl)OO + Cl: -138.2
C=C(C)COO + Br → CC(C)(Br)COO: -79.5
C=C(C)COO + C=CC=C → CC1(COO)CC=CCC1: -162.1
C=C(C)COO + Br → CC(CBr)COO: -68.7
C=CCCOO + [H][H] → C=CCCO + O: -319.2
C=CCCOO + [H][H] → CCCCOO: -125.6
C=CCCOO + O → OCCCCOO: -41.6
C=CCCOO + C=CC=C → OOCCC1CC=CCC1: -163.5
C=CCCOO + O → CC(O)CCOO: -59.5
C=CCCOO + Cl → CC(Cl)CCOO: -77.8
C=CCCOO + Br → CC(Br)CCOO: -82.6
C=CCCOO + CSC → C=CCCO + CS(C)=O: -191.6
C=CCOO + C → C=C + CCOO: 16.7
C=CCOO + CSC → C=CCO + CS(C)=O: -188.6
C=CCOO + Cl → CC(Cl)COO: -76.1
C=CCOO → C=CC=O + O: -256.2
C=CCOO + C=CC=C → OOCC1CC=CCC1: -169.1
C=CCOO + BrBr → OOCC(Br)CBr: -120.9
C=CCOO + ClCl → C=CC(Cl)OO + Cl: -136.7
C=CCOO + O → OCCCOO: -46.9